**Reaction energies (calculated, gas phase, 298.15 K, ±0.5 kcal/mol)**

reaction: type; reaction enthalpy (kcal/mol)
CC=C=CC#N + O (water) → CC=C(O)CC#N: addition of water to the C=C bond; -25.9
CC=C=CC#N + C (methane) → C=C=CC + CC#N (acetonitrile): exchange of groups with methane; 1.8
CC=C=CC#N + C (methane) → C#N (hydrogen cyanide) + CC=C=CC: exchange of groups with methane; 8.4
CC=C=CC#N + ClCl (chlorine) → N#CC=C=CCCl + Cl (hydrogen chloride): chlorination of a saturated carbon; -25.7